**Electron affinities of radicals, computed (gas phase, 298.15 K, ±2 kJ/mol)**

| radical | anion | electron affinity (kJ/mol) |
| --- | --- | --- |
| CSC(C)C[CH]C(C)=O | CSC(C)C[CH-]C(C)=O | 180.2 |
| [CH2]C(=O)CCC(C)SC | [CH2-]C(=O)CCC(C)SC | 200.5 |
| CSC(C)CCC([NH])=O | CSC(C)CCC([NH-])=O | 283.2 |